**Bonds broken and formed, computed (gas phase, 298.15 K, bond dissociation enthalpies in kJ/mol, machine-learned potential, ±2 kJ/mol)**

ClCc1ccncc1 + ammonia, N -> NCl + Cc1ccncc1: ΔH 111.7 kJ/mol
  broken: Cl-C in ClCc1ccncc1 299.2, N-H in ammonia, N 448.6
  formed: Cl-N in NCl 256.4, C-H in Cc1ccncc1 379.7

CSN1CCC(N(C)C)C1 + hydrogen, [H][H] -> CSN1CCCC1 + dimethylamine, CNC: ΔH -40.3 kJ/mol
  broken: C-N in CSN1CCC(N(C)C)C1 320.6, H-H in hydrogen, [H][H] 435.4
  formed: C-H in CSN1CCCC1 403.7, N-H in dimethylamine, CNC 392.6